**Calculated isomers (isolated molecules, 298.15 K)**

**C6H10O5S2 (±1 kJ/mol)**

isomer	relative enthalpy (kJ/mol)
C[S@@](=O)[C@H]1COC(=O)[C@H]1S(C)(=O)=O	29
C[S@@](=O)[C@@H]1COC(=O)[C@@H]1S(C)(=O)=O	16
C[S@@](=O)[C@@H]1COC(=O)[C@H]1S(C)(=O)=O	4
C[S@@](=O)[C@H]1COC(=O)[C@@H]1S(C)(=O)=O	0

**C9H18N2 (±2 kJ/mol)**

isomer	relative enthalpy (kJ/mol)
NN[C@H]1CC[C@@H]2CC[C@@H]2CC1	154
CC(C)(C)[C@@H]1CC[C@H]2N[C@H]2N1	83
C1CCN[C@@H]2CNC[C@@H]2CC1	53
C1CC[C@@H]2CCN[C@H]2CNC1	48
CN(C)[C@@]12CCC[C@@H]1CCN2	42
C1CC[C@@H]2CCNC[C@H]2NC1	26
CN[C@@H]1CC[C@H]2CCN[C@H]2C1	25
NC[C@@]12CCCC[C@@H]1NCC2	0

**C8H13NO2 (±0.9 kJ/mol)**

isomer	relative enthalpy (kJ/mol)
C/N=C(/CC(C)=O)C[C@@H]1CO1	7
C/N=C(\CC(C)=O)C[C@@H]1CO1	0

**C7H12NO3P (±2 kJ/mol)**

isomer	relative enthalpy (kJ/mol)
CP(C)[C@@H]1COC(=O)[C@H]1C(N)=O	238
N#C[C@@H]1CCC[C@@H](P(=O)(O)O)C1	0

**C11H14N2O4 (±1.1 kJ/mol)**

isomer	relative enthalpy (kJ/mol)
CCOCc1ncc(C(=O)OC)cc1/C=N\O	9
CCOCc1ncc(C(=O)OC)cc1/C=N/O	0

**C12H12F4 (±3 kJ/mol)**

isomer	relative enthalpy (kJ/mol)
F[C@@H](Cc1ccc(C(F)(F)F)cc1)C1CC1	32
FC[C@@H]1CC[C@H]1c1ccc(C(F)(F)F)cc1	30
C=C(C)[C@@H](F)Cc1ccc(C(F)(F)F)cc1	0